# Enthalpies of isomers of C12H8O3 (calculated, gas phase, 298.15 K, from a machine-learned potential, ±0.7 kcal/mol)

| isomer | enthalpy above the lowest of these (kcal/mol) |
| --- | --- |
| C#Cc1ccc2cc(C(=O)OC)oc2c1 | 58.1 |
| C#Cc1cc2ccc(OC(C)=O)cc2o1 | 57.7 |
| C#Cc1ccc2cc(OC(C)=O)oc2c1 | 56.6 |
| C#Cc1cc2ccc(C(=O)OC)cc2o1 | 56.3 |
| O=Cc1ccc2cccc(C(=O)O)c2c1 | 0.0 |